## Calculated reaction enthalpies from bond strengths (gas phase, 298.15 K, bond dissociation enthalpies in kJ/mol, ±2 kJ/mol)

C=CCC1(C)OCCO1 + BrBr → C=CCBr + CC1(Br)OCCO1; broken C-C in C=CCC1(C)OCCO1 299.9, Br-Br in BrBr 192.5; formed C-Br in C=CCBr 234.9, C-Br in CC1(Br)OCCO1 296.7; ΔH 492.4 - 531.6 = -39.2 kJ/mol

COC1CCSC1 + Cl → CCl + OC1CCSC1; broken C-O in COC1CCSC1 353.6, Cl-H in Cl 431.1; formed C-Cl in CCl 349.7, O-H in OC1CCSC1 449.6; ΔH 784.7 - 799.3 = -14.6 kJ/mol

C1=C(C2CCC2)CCC1 + OO → O + OC1CCC=C1C1CCC1; broken H-C in C1=C(C2CCC2)CCC1 358.9, O-O in OO 209.5; formed H-O in O 496.4, C-O in OC1CCC=C1C1CCC1 343.3; ΔH 568.4 - 839.7 = -271.3 kJ/mol